## Isomers, computed (gas phase, 298.15 K)

### C17H22FN3O2S (±0.3 kcal/mol)

| isomer | ΔH relative to the lowest isomer listed (kcal/mol) |
| --- | --- |
| O=C(Oc1ncccn1)[C@@H]1NCC[C@@H]2CCS[C@H]3[C@H](F)CCC[C@@]213 | 10.3 |
| O=C(Oc1ncccn1)[C@@H]1NCC[C@@H]2CCS[C@H]3[C@@H](F)CCC[C@]213 | 2.4 |
| O=C(Oc1ncccn1)[C@@H]1NCC[C@@H]2CCS[C@@H]3[C@H](F)CCC[C@]231 | 1.2 |
| O=C(Oc1ncccn1)[C@@H]1NCC[C@@H]2CCS[C@@H]3[C@@H](F)CCC[C@@]231 | 0.0 |

### C9H13N (±0.2 kcal/mol)

| isomer | ΔH relative to the lowest isomer listed (kcal/mol) |
| --- | --- |
| CC(C)(C)/C=C\C=C\C#N | 4.9 |
| CC(C)(C)/C=C\C=C/C#N | 4.9 |
| CC(C)(C)/C=C/C=C/C#N | 0.4 |
| CC(C)(C)/C=C/C=C\C#N | 0.0 |

### C6H12O3S (±0.2 kcal/mol)

| isomer | ΔH relative to the lowest isomer listed (kcal/mol) |
| --- | --- |
| CSC[C@@H](O)[C@H](O)[C@@H]1CO1 | 1.6 |
| CSC[C@@H](O)[C@H](O)[C@H]1CO1 | 0.6 |
| CSC[C@@H](O)[C@@H](O)[C@H]1CO1 | 0.1 |
| CSC[C@@H](O)[C@@H](O)[C@@H]1CO1 | 0.0 |

### C11H12O3S (±0.2 kcal/mol)

| isomer | ΔH relative to the lowest isomer listed (kcal/mol) |
| --- | --- |
| CS(=O)(=O)/C=C/C=C\C=C/c1ccco1 | 3.6 |
| CS(=O)(=O)/C=C/C=C/C=C\c1ccco1 | 1.7 |
| CS(=O)(=O)/C=C/C=C\C=C\c1ccco1 | 1.5 |
| CS(=O)(=O)/C=C/C=C/C=C/c1ccco1 | 0.0 |

### C6H8O3 (±0.19 kcal/mol)

| isomer | ΔH relative to the lowest isomer listed (kcal/mol) |
| --- | --- |
| O=C[C@@H]1CO[C@@H](C=O)C1 | 0.5 |
| O=C[C@@H]1CO[C@H](C=O)C1 | 0.0 |

### C13H21BN4O3S2 (±0.3 kcal/mol)

| isomer | ΔH relative to the lowest isomer listed (kcal/mol) |
| --- | --- |
| CC(=O)N/C(C)=C/[C@@]1([C@](C)(B(O)O)c2ncsn2)CCNCS1 | 7.9 |
| CC(=O)N/C(C)=C\[C@@]1([C@@](C)(B(O)O)c2ncsn2)CCNCS1 | 6.1 |
| CC(=O)N/C(C)=C/[C@@]1([C@@](C)(B(O)O)c2ncsn2)CCNCS1 | 5.1 |
| CC(=O)N/C(C)=C\[C@@]1([C@](C)(B(O)O)c2ncsn2)CCNCS1 | 0.0 |

### C11H16N5O2PS (±0.9 kcal/mol)

| isomer | ΔH relative to the lowest isomer listed (kcal/mol) |
| --- | --- |
| OCCCC[P@@](CCOc1ccnnc1)c1nnns1 | 52.0 |
| CP(C)NC(=O)n1nnc2c1SCC[C@@H]2/C=C/C=N/O | 21.3 |
| COC(=O)c1ncn(C[C@@H](Cc2nncs2)P(C)C)n1 | 0.0 |

### C9H14O (±0.2 kcal/mol)

| isomer | ΔH relative to the lowest isomer listed (kcal/mol) |
| --- | --- |
| C=C(C)/C(=C\CO)C1CC1 | 1.0 |
| C=C(C)/C(=C/CO)C1CC1 | 0.0 |